# Geometry, calculated (isolated molecules, Å, at the energy minimum)

21
C9H8O3S
C -1.8762 -0.2516 1.5453
H 3.6118 3.0434 -2.1096
H 0.6859 -2.1897 0.4435
C -2.2708 -2.5691 2.0753
H -2.1618 0.7896 1.5648
H -2.8925 -3.3359 2.5141
O 0.2768 -0.4968 -1.6027
C -2.6749 -1.2397 2.1104
C -0.6805 -0.6175 0.9526
O 0.1187 0.4225 0.4671
C -1.0622 -2.9119 1.4779
O 1.6390 2.4598 -0.3659
H 3.1850 3.2284 -3.8298
C 2.7963 3.0948 -2.8242
H -0.7441 -3.9441 1.4521
H 2.1355 3.9164 -2.5652
C 1.3720 1.5921 -1.1560
C -0.2528 -1.9347 0.9107
H -3.6090 -0.9670 2.5793
C 0.5215 0.3646 -0.8061
S 1.8822 1.5462 -2.8334

Structure: CSC(=O)C(=O)Oc1ccccc1

23
C10H7F3O2S
C 0.5182 -0.0623 -0.3315
C 0.8540 1.8264 1.4578
C 1.3511 1.0278 0.2403
H -0.1582 4.0099 2.9060
C 0.4436 -1.9910 -1.7778
C -1.5736 -1.1999 -0.7048
S 1.7805 3.3007 1.6789
H 1.0260 3.2054 3.9541
F -1.3819 -3.3476 -3.4737
H -1.3510 0.5124 0.5625
H 1.3342 4.8618 3.3770
C 1.1597 -0.9690 -1.1827
H 2.2181 -0.8537 -1.3646
H -2.6349 -1.2907 -0.5314
C -0.9253 -2.1005 -1.5367
F -1.3666 -4.4049 -1.6022
H 0.9357 -2.6967 -2.4314
O 2.4413 1.3112 -0.2063
C 0.8989 3.8982 3.1280
C -0.8505 -0.1808 -0.0935
O -0.0428 1.4612 2.1812
F -2.9993 -3.0842 -2.0753
C -1.6772 -3.2338 -2.1738

Structure: CSC(=O)C(=O)c1ccc(C(F)(F)F)cc1

22
C9H7NO4S
C 1.8889 2.1950 -0.0072
H -2.7793 -3.8197 0.3836
H 2.7685 0.2524 0.2406
C 0.6892 -1.3393 0.3202
C 0.6345 0.1352 0.1232
N 0.7072 4.3374 -0.2598
S -0.3987 -3.8081 0.6909
C 0.6833 2.8714 -0.1292
C 1.8553 0.8177 0.1275
C -0.5270 -2.2138 -0.0286
H -2.0676 -5.4499 0.4922
H -1.9326 -4.5105 -1.0147
C -0.5407 2.2254 -0.1292
O -1.4368 -1.8451 -0.7340
O 1.6802 -1.8959 0.7381
O -0.3658 4.9126 -0.3559
O 1.7991 4.8847 -0.2624
H -1.5049 0.3193 -0.0196
C -1.9573 -4.4554 0.0693
C -0.5625 0.8417 -0.0091
H -1.4487 2.7991 -0.2228
H 2.8157 2.7458 -0.0131

Structure: CSC(=O)C(=O)c1ccc([N+](=O)[O-])cc1

21
C6H9F3O2Si
H 0.4639 2.6105 1.3723
Si 0.4885 0.8351 -0.3369
C -0.7836 -1.7530 0.4526
C -0.7033 -0.2437 0.7417
H 2.3275 -0.8129 -0.4094
H 2.9333 0.8331 -0.6111
F -1.7264 -3.8737 0.9079
H -1.0736 0.9672 -2.2540
H 2.4955 0.2517 0.9931
O -1.3857 0.2085 1.6409
C 2.2220 0.2141 -0.0619
F -3.0003 -2.1585 1.1666
H 0.0829 -0.3542 -2.4662
C 0.2515 2.5610 0.3045
C -1.7551 -2.6088 1.2980
C -0.0332 0.6709 -2.1166
H 0.5800 1.3173 -2.7469
O -0.1089 -2.2594 -0.4053
H 0.9136 3.2596 -0.2087
H -0.7756 2.8939 0.1565
F -1.4127 -2.5587 2.5830

Structure: C[Si](C)(C)C(=O)C(=O)C(F)(F)F

25
C8H14O2Si
C -1.1978 -2.0302 -1.2523
C 0.6914 0.2830 -0.4608
C -1.4122 3.4168 0.4290
H 2.8178 -2.0035 -1.1032
H 1.8132 -1.8467 -2.5385
H -1.4028 4.3491 -0.1128
H 1.5294 -2.0135 1.7140
H -2.3341 2.8557 0.4050
H -0.9295 2.6405 2.4275
O -1.2208 0.5360 0.9017
O 1.6030 0.8430 -1.0442
C -0.3191 1.1270 0.3340
H -2.0092 -1.6362 -0.6422
Si 0.4546 -1.6360 -0.4863
H 1.8086 -3.3575 -1.6226
H -1.2818 -1.6078 -2.2543
H 0.4947 -3.3663 1.2651
C 0.5739 -2.2779 1.2593
C -0.1442 2.5869 0.3664
C 1.8535 -2.2709 -1.5353
H -0.2265 -1.8710 1.8753
H 0.7010 2.9726 -0.1799
H -1.3230 -3.1112 -1.3374
H 0.0296 4.1300 1.9501
C -0.5698 3.2879 1.6423

Structure: C[Si](C)(C)C(=O)C(=O)C1CC1

21
C6H11ClO2Si
Cl -3.1338 -0.6780 3.4447
C 2.1551 -0.0317 0.5446
H 2.3088 0.9466 1.0016
H 1.9226 1.0082 -2.6014
Si 0.7529 0.0026 -0.6804
H -2.4330 1.3300 2.4310
C -2.6151 0.3150 2.0851
H 1.9593 -0.7547 1.3351
H -0.4460 -1.6716 -2.0592
C 1.0365 1.2616 -2.0176
C 0.4100 -1.6874 -1.3838
H 0.1850 1.3115 -2.6960
H 1.2730 -2.0392 -1.9518
O -0.7704 -1.2116 1.7617
H 1.1808 2.2557 -1.5949
H 0.2093 -2.4036 -0.5882
O -1.4576 1.6084 -0.0840
H -3.4152 0.3615 1.3496
C -1.3647 -0.2164 1.4248
C -0.8409 0.6057 0.2348
H 3.0834 -0.3126 0.0443

Structure: C[Si](C)(C)C(=O)C(=O)CCl